Calculated electron affinities of radicals (gas phase, 298.15 K, ±0.02 eV):

{"radical": "CC(=O)OCOC(=O)[CH]O", "anion": "CC(=O)OCOC(=O)[CH-]O", "electron_affinity_ev": 1.618}
{"radical": "CC(=O)OCOC(=O)[CH]F", "anion": "CC(=O)OCOC(=O)[CH-]F", "electron_affinity_ev": 2.062}
{"radical": "CC(=O)OCOC(=O)CC[O]", "anion": "CC(=O)OCOC(=O)CC[O-]", "electron_affinity_ev": 2.272}
{"radical": "CC(=O)OCOC(=O)[CH]Cl", "anion": "CC(=O)OCOC(=O)[CH-]Cl", "electron_affinity_ev": 2.277}
{"radical": "[CH2]C(=O)OCOC(=O)CF", "anion": "[CH2-]C(=O)OCOC(=O)CF", "electron_affinity_ev": 2.297}
{"radical": "[CH2]C(=O)OCOC(=O)CCl", "anion": "[CH2-]C(=O)OCOC(=O)CCl", "electron_affinity_ev": 2.315}
{"radical": "CC(=O)OCOC(=O)[CH]CO", "anion": "CC(=O)OCOC(=O)[CH-]CO", "electron_affinity_ev": 2.320}
{"radical": "[CH2]C(=O)OCOC(=O)CO", "anion": "[CH2-]C(=O)OCOC(=O)CO", "electron_affinity_ev": 2.323}
{"radical": "[CH2]C(=O)OCOC(=O)CON=O", "anion": "[CH2-]C(=O)OCOC(=O)CON=O", "electron_affinity_ev": 2.340}
{"radical": "[CH2]C(=O)OCOC(=O)CO[N+](=O)[O-]", "anion": "[CH2-]C(=O)OCOC(=O)CO[N+](=O)[O-]", "electron_affinity_ev": 2.424}
{"radical": "[CH2]C(=O)OCOC(=O)CCO", "anion": "[CH2-]C(=O)OCOC(=O)CCO", "electron_affinity_ev": 2.537}
{"radical": "CC(=O)OCOC(=O)C[O]", "anion": "CC(=O)OCOC(=O)C[O-]", "electron_affinity_ev": 2.597}